Bond lengths and angles, calculated (isolated molecules, atoms numbered as in the SMILES, hydrogens last)

**COC(=O)[C@H]1O[C@H]1CF**

bond	length (Å)
C1-O2	1.434
O2-C3	1.338
C3=O4	1.202
C3-C5	1.496
C5-O6	1.420
O6-C7	1.420
C7-C8	1.498
C8-F9	1.388
C7-C5	1.472

angle	value (degrees)
C1-O2-C3	114.3
O2-C3-O4	124.7
O2-C3-C5	109.5
O4-C3-C5	125.8
C3-C5-O6	116.5
C3-C5-C7	120.8
O6-C5-C7	58.8
C5-O6-C7	62.4
O6-C7-C8	115.5
O6-C7-C5	58.8
C8-C7-C5	122.7
C7-C8-F9	108.2

**COC(=O)[C@H]1O[C@H]1CO**

bond	length (Å)
C1-O2	1.434
O2-C3	1.340
C3=O4	1.201
C3-C5	1.498
C5-O6	1.417
O6-C7	1.429
C7-C8	1.499
C8-O9	1.417
C7-C5	1.473

angle	value (degrees)
C1-O2-C3	114.3
O2-C3-O4	124.5
O2-C3-C5	109.4
O4-C3-C5	126.1
C3-C5-O6	116.4
C3-C5-C7	121.4
O6-C5-C7	59.2
C5-O6-C7	62.4
O6-C7-C8	115.5
O6-C7-C5	58.4
C8-C7-C5	123.9
C7-C8-O9	110.0

**COC(=O)[C@H]1O[C@@H]1c1ccc(N)cc1**

bond	length (Å)
C1-O2	1.433
O2-C3	1.341
C3=O4	1.201
C3-C5	1.494
C5-O6	1.420
O6-C7	1.424
C7-C8	1.480
C8:C9	1.392
C9:C10	1.388
C10:C11	1.395
C11-N12	1.395
C11:C13	1.398
C13:C14	1.385
C7-C5	1.476
C14:C8	1.394

angle	value (degrees)
C1-O2-C3	114.2
O2-C3-O4	124.6
O2-C3-C5	110.4
O4-C3-C5	125.0
C3-C5-O6	115.4
C3-C5-C7	118.2
O6-C5-C7	58.9
C5-O6-C7	62.5
O6-C7-C8	117.7
O6-C7-C5	58.6
C8-C7-C5	121.8
C7-C8-C9	119.9
C7-C8-C14	121.5
C9-C8-C14	118.7

**COC(=O)[C@H]1O[C@H]1c1ccccc1**

bond	length (Å)
C1-O2	1.433
O2-C3	1.341
C3=O4	1.200
C3-C5	1.495
C5-O6	1.414
O6-C7	1.422
C7-C8	1.484
C8:C9	1.395
C9:C10	1.389
C10:C11	1.391
C11:C12	1.391
C12:C13	1.391
C7-C5	1.480
C13:C8	1.393

angle	value (degrees)
C1-O2-C3	114.2
O2-C3-O4	124.6
O2-C3-C5	109.3
O4-C3-C5	126.1
C3-C5-O6	116.8
C3-C5-C7	120.5
O6-C5-C7	58.8
C5-O6-C7	62.9
O6-C7-C8	118.5
O6-C7-C5	58.3
C8-C7-C5	123.8
C7-C8-C9	118.4
C7-C8-C13	121.8
C9-C8-C13	119.7

**CO[C@H]1O[C@@H]1C(F)(F)F**

bond	length (Å)
C1-O2	1.424
O2-C3	1.360
C3-O4	1.427
O4-C5	1.424
C5-C6	1.502
C6-F7	1.337
C6-F8	1.332
C6-F9	1.334
C5-C3	1.451

angle	value (degrees)
C1-O2-C3	111.8
O2-C3-O4	117.1
O2-C3-C5	117.6
O4-C3-C5	59.3
C3-O4-C5	61.2
O4-C5-C6	115.5
O4-C5-C3	59.5
C6-C5-C3	121.2
C5-C6-F7	109.8
C5-C6-F8	112.3
C5-C6-F9	111.2
F7-C6-F8	108.0
F7-C6-F9	107.7
F8-C6-F9	107.7

**CO[C@H]1O[C@@H]1CF**

bond	length (Å)
C1-O2	1.422
O2-C3	1.366
C3-O4	1.424
O4-C5	1.436
C5-C6	1.495
C6-F7	1.382
C5-C3	1.451

angle	value (degrees)
C1-O2-C3	111.7
O2-C3-O4	116.9
O2-C3-C5	118.1
O4-C3-C5	59.9
C3-O4-C5	60.9
O4-C5-C6	116.7
O4-C5-C3	59.1
C6-C5-C3	122.9
C5-C6-F7	110.9